Calculated forces (±0.009 eV/Å), one bond to hydrogen stretched or pressed. Atoms in the order of the SMILES, hydrogens last

molecule              bond    relaxed length (Å)  length (Å)  force on H, away from its neighbour (eV/Å)  energy above the relaxed shape (eV)
CP(C)(=O)/C=C/C(=O)O  C1–H11  1.09                1.00        3.72                                        0.15